Reaction energies, calculated (isolated molecules, 298.15 K, ±0.02 to 0.05 eV)

reaction	type	reaction enthalpy (eV)
CC(=O)C1OCCCC1C(=O)NC1CCc2n[nH]cc21 + chlorine, ClCl → CC(=O)C1(Cl)OCCCC1C(=O)NC1CCc2n[nH]cc21 + hydrogen chloride, Cl	chlorination of a saturated carbon	-1.253
CC(=O)C1OCCCC1C(=O)NC1CCc2n[nH]cc21 + methane, C → CC(=O)C1OCCCC1C + O=CNC1CCc2n[nH]cc21	exchange of groups with methane	0.476
CC(=O)C1OCCCC1C(=O)NC1CCc2n[nH]cc21 + chlorine, ClCl → CC(=O)C1OCCCC1C(=O)NC1CCc2n[nH]c(Cl)c21 + hydrogen chloride, Cl	chlorination of the aromatic ring	-1.092
CC(=O)C1OCCCC1C(=O)NC1CCc2n[nH]cc21 + chlorine, ClCl → CC(=O)C1OCC(Cl)CC1C(=O)NC1CCc2n[nH]cc21 + hydrogen chloride, Cl	chlorination of a saturated carbon	-1.129
CC(=O)C1OCCCC1C(=O)NC1CCc2n[nH]cc21 + hydrogen cyanide, C#N → CC(O)(C#N)C1OCCCC1C(=O)NC1CCc2n[nH]cc21	addition of hydrogen cyanide to the carbonyl group	-0.402
CC(=O)C1OCCCC1C(=O)NC1CCc2n[nH]cc21 + nitric acid, O[N+](=O)[O-] → CC(=O)C1OCCCC1C(=O)NC1CCc2n[nH]c([N+](=O)[O-])c21 + water, O	nitration of the aromatic ring with nitric acid	-1.234
CC(=O)C1OCCCC1C(=O)NC1CCc2n[nH]cc21 + methane, C → ethane, CC + O=CC1OCCCC1C(=O)NC1CCc2n[nH]cc21	exchange of groups with methane	0.541
CC(=O)C1OCCCC1C(=O)NC1CCc2n[nH]cc21 + water, O → CC(O)(O)C1OCCCC1C(=O)NC1CCc2n[nH]cc21	hydration of the carbonyl group	-0.221
CC(=O)C1SCC1OC(F)(F)F + hydroxylamine, NO → CC(=NO)C1SCC1OC(F)(F)F + water, O	oxime formation	-0.517
CC(=O)C1SCC1OC(F)(F)F + hydrogen, [H][H] → CC(O)C1SCC1OC(F)(F)F	hydrogenation of the C=O bond	-0.675
CC(=O)C1SCC1OC(F)(F)F + chlorine, ClCl → CC(=O)C1SCC1(Cl)OC(F)(F)F + hydrogen chloride, Cl	chlorination of a saturated carbon	-1.049
CC(=O)C1SCC1OC(F)(F)F + hydrogen peroxide, OO → CC(=O)C1C(OC(F)(F)F)CS1=O + water, O	oxidation of the sulfur atom with hydrogen peroxide	-2.247
CC(=O)C1SCC1OC(F)(F)F + water, O → CC(O)(O)C1SCC1OC(F)(F)F	hydration of the carbonyl group	-0.398
CC(=O)C1SCC1OC(F)(F)F + methylamine, CN → CN=C(C)C1SCC1OC(F)(F)F + water, O	imine formation with methylamine	-0.086
CC(=O)C1SCC1OC(F)(F)F + methane, C → ethane, CC + O=CC1SCC1OC(F)(F)F	exchange of groups with methane	0.489
CC(=O)C1SCC1OC(F)(F)F + chlorine, ClCl → O=C(CCl)C1SCC1OC(F)(F)F + hydrogen chloride, Cl	chlorination of a saturated carbon	-1.055
CC(=O)C1SCCC1C(=O)O + methanol, CO → COC(=O)C1CCSC1C(C)=O + water, O	esterification with methanol	-0.242
CC(=O)C1SCCC1C(=O)O + water, O → CC(O)(O)C1SCCC1C(=O)O	hydration of the carbonyl group	-0.205
CC(=O)C1SCCC1C(=O)O + hydrogen cyanide, C#N → CC(O)(C#N)C1SCCC1C(=O)O	addition of hydrogen cyanide to the carbonyl group	-0.483
CC(=O)C1SCCC1C(=O)O + chlorine, ClCl → O=C(O)C1CCSC1C(=O)CCl + hydrogen chloride, Cl	chlorination of a saturated carbon	-1.052
CC(=O)C1SCCC1C(=O)O + hydroxylamine, NO → CC(=NO)C1SCCC1C(=O)O + water, O	oxime formation	-0.437
CC(=O)C1SCCC1C(=O)O → CC(=O)C1CCCS1 + carbon dioxide, O=C=O	loss of carbon dioxide	-0.277
CC(=O)C1SCCC1C(=O)O + methylamine, CN → CNC(=O)C1CCSC1C(C)=O + water, O	condensation of the acid with methylamine	-0.386
CC(=O)C1SCCC1C(=O)O + hydrogen, [H][H] → CC(O)C1SCCC1C(=O)O	hydrogenation of the C=O bond	-0.658
CC(=O)C1SCCC2SC21 + chlorine, ClCl → CC(=O)C1SCCC2SC21Cl + hydrogen chloride, Cl	chlorination of a saturated carbon	-1.204
CC(=O)C1SCCC2SC21 + chlorine, ClCl → CC(=O)C1(Cl)SCCC2SC21 + hydrogen chloride, Cl	chlorination of a saturated carbon	-1.192
CC(=O)C1SCCC2SC21 + methanol, CO → COC(C)(O)C1SCCC2SC21	addition of methanol to the carbonyl group	-0.424
CC(=O)C1SCCC2SC21 + water, O → CC(O)(O)C1SCCC2SC21	hydration of the carbonyl group	-0.271
CC(=O)C1SCCC2SC21 + hydrogen, [H][H] → CC(O)C1SCCC2SC21	hydrogenation of the C=O bond	-0.677
CC(=O)C1SCCC2SC21 + hydrogen peroxide, OO → CC(=O)C1SCCC2C1S2=O + water, O	oxidation of the sulfur atom with hydrogen peroxide	-2.222
CC(=O)C1SCCC2SC21 + methylamine, CN → CN=C(C)C1SCCC2SC21 + water, O	imine formation with methylamine	-0.029
CC(=O)C1SCCC2SC21 + hydrogen cyanide, C#N → CC(O)(C#N)C1SCCC2SC21	addition of hydrogen cyanide to the carbonyl group	-0.432
CC(=O)C1SCCCS1 + hydrogen peroxide, OO → CC(=O)C1SCCCS1=O + water, O	oxidation of the sulfur atom with hydrogen peroxide	-2.274
CC(=O)C1SCCCS1 + water, O → CC(O)(O)C1SCCCS1	hydration of the carbonyl group	-0.310
CC(=O)C1SCCCS1 + methane, C → CC1SCCCS1 + acetaldehyde, CC=O	exchange of groups with methane	0.337
CC(=O)C1SCCCS1 + hydrogen cyanide, C#N → CC(O)(C#N)C1SCCCS1	addition of hydrogen cyanide to the carbonyl group	-0.407
CC(=O)C1SCCCS1 + hydrogen, [H][H] → CC(O)C1SCCCS1	hydrogenation of the C=O bond	-0.570
CC(=O)C1SCCCS1 + hydroxylamine, NO → CC(=NO)C1SCCCS1 + water, O	oxime formation	-0.435
CC(=O)C1SCCCS1 + methylamine, CN → CN=C(C)C1SCCCS1 + water, O	imine formation with methylamine	0.051
CC(=O)C1SCCCS1 + chlorine, ClCl → CC(=O)C1(Cl)SCCCS1 + hydrogen chloride, Cl	chlorination of a saturated carbon	-1.086
CC(=O)C1SCCc2nccnc2S1 + methanol, CO → COC(C)(O)C1SCCc2nccnc2S1	addition of methanol to the carbonyl group	-0.487
CC(=O)C1SCCc2nccnc2S1 + hydroxylamine, NO → CC(=NO)C1SCCc2nccnc2S1 + water, O	oxime formation	-0.484
CC(=O)C1SCCc2nccnc2S1 + hydrogen cyanide, C#N → CC(O)(C#N)C1SCCc2nccnc2S1	addition of hydrogen cyanide to the carbonyl group	-0.414
CC(=O)C1SCCc2nccnc2S1 + chlorine, ClCl → CC(=O)C1SCCc2ncc(Cl)nc2S1 + hydrogen chloride, Cl	chlorination of the aromatic ring	-1.288
CC(=O)C1SCCc2nccnc2S1 + chlorine, ClCl → CC(=O)C1Sc2nccnc2CC(Cl)S1 + hydrogen chloride, Cl	chlorination of a saturated carbon	-1.197
CC(=O)C1SCCc2nccnc2S1 + hydrogen, [H][H] → CC(O)C1SCCc2nccnc2S1	hydrogenation of the C=O bond	-0.651
CC(=O)C1SCCc2nccnc2S1 + water, O → CC(O)(O)C1SCCc2nccnc2S1	hydration of the carbonyl group	-0.246
CC(=O)C1SCCc2nccnc2S1 + methane, C → CC1SCCc2nccnc2S1 + acetaldehyde, CC=O	exchange of groups with methane	0.348
CC(=O)C1c2nnc([Si](C)(C)CCN)nc2CCC1(C)C(=O)O + methanol, CO → COC(=O)C1(C)CCc2nc([Si](C)(C)CCN)nnc2C1C(C)=O + water, O	esterification with methanol	-0.277
CC(=O)C1c2nnc([Si](C)(C)CCN)nc2CCC1(C)C(=O)O + water, O → CC(O)(O)C1c2nnc([Si](C)(C)CCN)nc2CCC1(C)C(=O)O	hydration of the carbonyl group	-0.172
CC(=O)C1c2nnc([Si](C)(C)CCN)nc2CCC1(C)C(=O)O + hydrogen, [H][H] → CC(O)C1c2nnc([Si](C)(C)CCN)nc2CCC1(C)C(=O)O	hydrogenation of the C=O bond	-0.515
CC(=O)C1c2nnc([Si](C)(C)CCN)nc2CCC1(C)C(=O)O + chlorine, ClCl → CC1(C(=O)O)CCc2nc([Si](C)(C)CCN)nnc2C1C(=O)CCl + hydrogen chloride, Cl	chlorination of a saturated carbon	-1.119
CC(=O)C1c2nnc([Si](C)(C)CCN)nc2CCC1(C)C(=O)O + hydroxylamine, NO → CC(=NO)C1c2nnc([Si](C)(C)CCN)nc2CCC1(C)C(=O)O + water, O	oxime formation	-0.390
CC(=O)C1c2nnc([Si](C)(C)CCN)nc2CCC1(C)C(=O)O + hydrogen cyanide, C#N → CC(O)(C#N)C1c2nnc([Si](C)(C)CCN)nc2CCC1(C)C(=O)O	addition of hydrogen cyanide to the carbonyl group	-0.286
CC(=O)C1c2nnc([Si](C)(C)CCN)nc2CCC1(C)C(=O)O + chlorine, ClCl → CC(=O)C1c2nnc([Si](C)(C)CCN)nc2CC(Cl)C1(C)C(=O)O + hydrogen chloride, Cl	chlorination of a saturated carbon	-1.204
CC(=O)C1c2nnc([Si](C)(C)CCN)nc2CCC1(C)C(=O)O + methylamine, CN → CNC(=O)C1(C)CCc2nc([Si](C)(C)CCN)nnc2C1C(C)=O + water, O	condensation of the acid with methylamine	-0.242